Calculated forces (kJ/mol/Å, ±0.9) and positions (Å), distorted molecules. Atoms in the order of the SMILES, hydrogens last

## O=CC(=S)Cc1ccncc1

Energy above the relaxed shape: 91.9 kJ/mol

18
forces, positions
O -113.5 61.2 -132.5 -2.451 -1.290 -0.954
C 354.4 131.1 -73.6 -2.069 -1.969 -0.057
C -44.3 -122.7 128.3 -0.556 -2.065 0.174
S -36.4 47.8 -56.0 -0.013 -3.021 1.400
C 268.0 -19.1 -182.7 0.334 -1.280 -0.692
C -261.4 172.6 89.4 0.538 0.137 -0.285
C 181.3 -84.4 -173.9 -0.426 1.141 -0.641
C -28.3 -35.2 76.8 -0.158 2.438 -0.257
N -183.4 225.6 -126.6 0.771 2.748 0.659
C 277.7 191.7 247.0 1.499 1.795 1.106
C 12.7 -267.4 -46.5 1.439 0.531 0.674
H -175.7 -147.3 186.1 -2.658 -2.387 0.666
H 3.1 -38.5 54.6 -0.039 -1.229 -1.736
H -192.9 17.8 5.3 1.414 -1.710 -0.715
H -34.5 -1.8 65.8 -1.045 0.959 -1.523
H -25.0 49.6 -22.0 -0.766 3.237 -0.613
H -85.7 -123.7 -74.6 2.269 2.201 1.841
H 83.9 -57.4 35.0 2.046 -0.217 1.106

## CC(=O)CC[C@H](Br)c1ccccc1

Energy above the relaxed shape: 903.7 kJ/mol

26
forces, positions
C -149.8 388.0 -1119.7 2.017 2.339 3.242
C -206.4 758.2 475.6 1.418 1.157 2.342
O 491.5 -520.8 -616.4 2.219 0.804 1.632
C -125.1 -692.0 1.6 -0.048 1.067 2.318
C 695.9 234.9 392.7 -0.436 -0.139 0.956
C -39.9 -551.9 -418.8 -0.128 0.685 -0.216
Br -115.5 217.8 -14.4 -1.177 2.127 -0.525
C 332.0 7.8 219.5 -0.576 -0.486 -1.507
C 157.7 20.4 -168.9 -1.868 -0.995 -1.494
C 988.6 127.1 -166.6 -2.230 -1.897 -2.447
C 299.8 456.6 309.4 -1.161 -2.430 -3.341
C -1005.5 419.2 1064.2 0.281 -2.012 -3.395
C -420.3 26.5 -332.1 0.562 -1.134 -2.128
H 349.2 -12.6 -21.9 2.997 2.533 3.269
H -530.7 -125.9 1208.6 1.613 2.213 4.010
H 125.2 -338.1 74.5 1.497 3.501 2.860
H -44.9 115.3 29.3 -0.620 1.926 2.134
H 33.0 211.1 -143.3 -0.364 0.351 3.222
H -224.1 178.2 -86.3 0.454 -0.944 1.174
H -321.3 -100.6 12.4 -1.330 -0.527 1.193
H -25.9 58.0 68.5 0.926 0.782 -0.475
H -158.4 94.2 138.7 -2.556 -0.648 -0.817
H -725.1 -335.4 -32.0 -3.082 -2.269 -2.425
H -181.3 -373.8 -369.0 -1.315 -3.109 -4.013
H 641.8 -271.5 -506.2 1.048 -2.214 -3.866
H 159.7 9.5 0.7 1.444 -0.596 -1.963